Enthalpies of isomers (computed, gas phase, 298.15 K)

C20H27BrN2O (±0.3 kcal/mol):

| isomer | enthalpy above the lowest of these (kcal/mol) |
| --- | --- |
| Br[C@@H]1CCC[C@@H](/C=N\[C@H]2CCC[C@H]3CNCO[C@@H]32)c2ccccc21 | 2.8 |
| Br[C@@H]1CCC[C@@H](/C=N\[C@@H]2CCC[C@@H]3CNCO[C@H]32)c2ccccc21 | 1.8 |
| Br[C@@H]1CCC[C@@H](/C=N/[C@H]2CCC[C@H]3CNCO[C@@H]32)c2ccccc21 | 1.2 |
| Br[C@@H]1CCC[C@@H](/C=N/[C@H]2CCC[C@H]3CNCO[C@H]32)c2ccccc21 | 0.0 |

C8H11NO (±0.2 kcal/mol):

| isomer | enthalpy above the lowest of these (kcal/mol) |
| --- | --- |
| N#C[C@@H]1CO[C@H](C2CC2)C1 | 0.4 |
| N#C[C@@H]1CO[C@@H](C2CC2)C1 | 0.0 |

C9H10BrF2N3O (±0.3 kcal/mol):

| isomer | enthalpy above the lowest of these (kcal/mol) |
| --- | --- |
| FC(F)[C@H]1C[C@](Br)(OCc2ncncn2)C1 | 0.1 |
| FC(F)[C@H]1C[C@@](Br)(OCc2ncncn2)C1 | 0.0 |

C10H18O3S (±0.6 kcal/mol):

| isomer | enthalpy above the lowest of these (kcal/mol) |
| --- | --- |
| C=C[C@@H](O/C=C/C(C)(C)C)S(C)(=O)=O | 41.5 |
| C=C[C@@H](O/C=C/S(C)(=O)=O)C(C)(C)C | 37.6 |
| CC(C)(C)CC(=O)/C=C\CS(C)(=O)=O | 15.5 |
| CC(C)(C)C/C=C/C(=O)CS(C)(=O)=O | 14.0 |
| CC(C)[C@@H]1C[C@H](S(C)(=O)=O)CCC1=O | 0.0 |

C6H9N3 (±0.4 kcal/mol):

| isomer | enthalpy above the lowest of these (kcal/mol) |
| --- | --- |
| C=CC/C=C/CN=[N+]=[N-] | 65.7 |
| c1nc2c([nH]1)NCCC2 | 0.0 |

C5H10BNO3 (±0.5 kcal/mol):

| isomer | enthalpy above the lowest of these (kcal/mol) |
| --- | --- |
| CC(=O)NCBOC(C)=O | 26.0 |
| CC(=O)C/C=N/CB(O)O | 4.0 |
| CCCC(=O)/N=C/B(O)O | 0.0 |

C14H28N2OSSi (±0.3 kcal/mol):

| isomer | enthalpy above the lowest of these (kcal/mol) |
| --- | --- |
| C[Si](C)(C)[C@@H]1CNCCC[C@@H]2SCC[C@@H](C(N)=O)[C@H]21 | 5.5 |
| C[Si](C)(C)[C@@H]1CNCCC[C@@H]2SCC[C@H](C(N)=O)[C@@H]21 | 5.2 |
| C[Si](C)(C)[C@@H]1CNCCC[C@@H]2SCC[C@H](C(N)=O)[C@H]21 | 5.1 |
| C[Si](C)(C)[C@@H]1CNCCC[C@@H]2SCC[C@@H](C(N)=O)[C@@H]21 | 0.0 |

C12H11NO3 (±0.7 kcal/mol):

| isomer | enthalpy above the lowest of these (kcal/mol) |
| --- | --- |
| C#CC/C=N\OC(=O)COc1ccccc1 | 96.5 |
| C#CCCC(=O)O/N=C/Oc1ccccc1 | 91.3 |
| O=[N+]([O-])c1ccc(CCc2ccco2)cc1 | 80.5 |
| C#CCCC(=O)OC(=O)Cc1ccncc1 | 42.2 |
| COc1ccc(CC(=O)C(=O)CC#N)cc1 | 33.9 |
| O=C(Cc1ccco1)OCc1ccncc1 | 24.0 |
| N#Cc1ccc(/C=C/OCCC(=O)O)cc1 | 18.4 |
| CC(=O)CC(=O)OCc1ccc(C#N)cc1 | 8.7 |
| CC(=O)OCC(=O)Cc1ccc(C#N)cc1 | 8.3 |
| N#CCC(=O)OC(=O)CCc1ccccc1 | 5.7 |
| Cc1ccc(CC(=O)OC(=O)CC#N)cc1 | 3.9 |
| CCC(=O)OC(=O)Cc1ccc(C#N)cc1 | 0.0 |